Distorted molecules, computed positions (Å) and forces (kcal/mol/Å, ±0.2). Atoms in the order of the SMILES, hydrogens last

## CC(=O)O[C@H]1C[C@H]1/C=C/Oc1ccccc1

Energy above the relaxed shape: 168.5 kcal/mol

atom x y z Fx Fy Fz
C1 -1.921 -1.653 1.468 -48.0 -35.7 -57.4
C2 -0.653 -2.070 0.822 163.8 -53.7 64.7
O3 0.571 -1.944 1.415 -153.1 -3.9 -81.8
O4 -0.763 -2.957 -0.308 -10.5 67.3 73.4
C5 0.508 -3.191 -0.891 -104.1 21.0 -29.7
C6 0.253 -3.305 -2.376 145.6 -66.9 22.8
C7 0.935 -2.126 -1.744 173.9 -56.4 -54.6
C8 0.388 -0.921 -1.941 -45.4 179.9 53.5
C9 0.791 0.226 -1.316 97.7 5.5 60.0
O10 0.211 1.502 -1.293 -1.4 -34.2 -40.8
C11 0.157 2.220 -0.141 25.8 -103.2 81.1
C12 -0.074 3.545 -0.217 -35.1 52.9 -167.0
C13 -0.347 4.450 0.731 82.5 10.8 115.0
C14 0.121 4.020 2.101 -49.2 -81.9 -96.0
C15 0.286 2.612 2.254 2.2 -50.4 -32.7
C16 0.334 1.562 1.150 -74.2 391.9 -56.4
H17 -1.900 -1.202 2.448 13.5 -3.2 0.9
H18 -2.334 -0.920 0.716 -4.3 -15.3 21.0
H19 -2.606 -2.642 1.440 30.4 55.7 3.3
H20 1.080 -3.773 -0.298 48.7 -41.4 28.8
H21 -0.591 -3.166 -2.886 -81.6 11.9 -25.5
H22 0.944 -4.070 -2.839 -21.1 24.8 7.0
H23 2.162 -1.925 -1.951 -71.3 -32.7 19.8
H24 -0.583 -0.768 -2.236 -55.7 -5.7 -32.1
H25 1.955 0.225 -0.636 -82.8 -0.9 -48.7
H26 -0.178 3.884 -1.458 5.6 -18.4 84.8
H27 -0.267 5.537 0.666 -19.2 -9.2 -19.8
H28 0.008 4.696 2.862 1.0 28.3 46.7
H29 0.335 2.018 3.167 7.8 26.4 12.3
H30 0.545 0.709 1.298 58.6 -263.4 47.3

## CC(=O)O[C@H]1CC[C@H]1N(C)C

Energy above the relaxed shape: 14.1 kcal/mol

atom x y z Fx Fy Fz
C1 1.034 2.908 1.296 0.2 0.1 0.3
C2 0.496 1.538 1.578 -0.3 1.1 -0.5
O3 0.967 0.750 2.358 0.2 -0.4 0.0
O4 -0.606 1.303 0.844 7.6 0.9 2.4
C5 -1.142 -0.021 0.899 -21.2 19.9 -7.3
C6 -2.543 0.130 0.154 111.3 -206.8 -6.6
C7 -1.708 -0.313 -1.151 -12.2 20.1 9.3
C8 -0.589 -0.891 -0.261 -18.9 4.5 4.1
N9 0.786 -0.743 -0.666 -1.5 1.9 0.7
C10 0.965 -1.187 -2.038 -0.4 0.2 -1.1
C11 1.659 -1.507 0.213 0.4 -1.0 -0.3
H12 1.809 3.149 2.014 0.1 0.1 0.1
H13 0.232 3.642 1.336 0.2 0.0 0.0
H14 1.447 2.918 0.289 0.0 0.0 -0.1
H15 -1.089 -0.400 1.915 -1.3 -0.2 0.5
H16 -3.127 -0.798 0.458 4.9 34.0 -6.6
H17 -3.017 0.959 0.196 -70.5 126.4 6.1
H18 -2.173 -0.975 -1.876 -2.0 0.6 1.2
H19 -1.372 0.598 -1.641 3.3 -1.1 -3.4
H20 -0.832 -1.942 -0.027 0.3 -0.2 0.0
H21 0.703 -2.248 -2.170 0.1 -0.1 0.1
H22 0.350 -0.593 -2.712 0.1 -0.3 0.4
H23 2.007 -1.057 -2.322 0.2 0.1 0.2
H24 1.517 -1.191 1.243 -0.2 0.1 0.5
H25 1.462 -2.588 0.138 0.0 0.3 0.1
H26 2.697 -1.328 -0.063 -0.3 0.1 -0.1